Deprotonation enthalpies, calculated (isolated molecules, 298.15 K, from a machine-learned potential, ±0.5 kcal/mol)

**CN(C)CNC(=O)OCC(F)(F)F**

ion formed: atom; deprotonation enthalpy (kcal/mol)
CN(C)C[N-]C(=O)OCC(F)(F)F: N; 349.8

**CN(C)CNC(=O)OCC(N)=O**

CN(C)C[N-]C(=O)OCC(N)=O: N; 346.5
CN(C)CNC(=O)OCC([NH-])=O: N; 351.7
CN(C)CNC(=O)O[CH-]C(N)=O: C; 372.8

**CN(C)CNC(=O)OCC1CC1**

CN(C)C[N-]C(=O)OCC1CC1: N; 357.4

**CN(C)CNC(=O)OCF**

CN(C)C[N-]C(=O)OCF: N; 351.2

**CN(C)CNC(=O)OCN(C)C**

CN(C)C[N-]C(=O)OCN(C)C: N; 357.8

**CN(C)CNC(=O)OCS(C)(=O)=O**

CN(C)C[N-]C(=O)OCS(C)(=O)=O: N; 342.4
CN(C)CNC(=O)O[CH-]S(C)(=O)=O: C; 355.0
[CH2-]S(=O)(=O)COC(=O)NCN(C)C: C; 359.2

**CN(C)COC(=O)NCC(=O)O**

CN(C)COC(=O)NCC(=O)[O-]: O; 331.9
CN(C)COC(=O)[N-]CC(=O)O: N; 339.4
CN(C)COC(=O)N[CH-]C(=O)O: C; 359.7

**CN(C)COC(=O)NCC(N)=O**

CN(C)COC(=O)[N-]CC(N)=O: N; 347.4
CN(C)COC(=O)NCC([NH-])=O: N; 352.5
CN(C)COC(=O)N[CH-]C(N)=O: C; 367.8

**CN(C)COC(=O)NCCO**

CN(C)COC(=O)[N-]CCO: N; 350.8
CN(C)COC(=O)NCC[O-]: O; 363.6

**CN(C)COC(=O)NCN**

CN(C)COC(=O)[N-]CN: N; 356.5
CN(C)COC(=O)NC[NH-]: N; 382.8